Relaxed molecules, computed positions (Å). Atoms in the order of the SMILES, hydrogens last

atom x y z
C1 -1.549 -0.319 -3.078
C2 -0.991 -0.041 -1.904
O3 -1.435 -0.596 -0.744
C4 -0.604 -0.338 0.394
C5 0.648 -1.153 0.315
C6 1.901 -0.694 0.392
C7 2.352 0.723 0.556
C8 3.243 1.159 -0.605
C9 -1.450 -0.714 1.594
C10 -2.628 0.214 1.729
O11 -2.601 1.397 1.516
O12 -3.733 -0.425 2.159
H13 -1.184 0.171 -3.965
H14 -2.367 -1.019 -3.159
H15 -0.166 0.655 -1.802
H16 -0.392 0.730 0.435
H17 0.485 -2.216 0.172
H18 2.701 -1.423 0.307
H19 2.917 0.805 1.489
H20 1.505 1.401 0.648
H21 2.696 1.123 -1.546
H22 4.107 0.503 -0.699
H23 3.606 2.176 -0.460
H24 -0.853 -0.621 2.502
H25 -1.789 -1.744 1.513
H26 -4.420 0.248 2.237

Bonds of each atom but hydrogen, with their lengths:
C1: C2 1.329, H13 1.077, H14 1.080
C2: C1 1.329, O3 1.360, H15 1.084
O3: C2 1.360, C4 1.433
C4: O3 1.433, C5 1.496, C9 1.516, H16 1.090
C5: C4 1.496, C6 1.337, H17 1.085
C6: C5 1.337, C7 1.496, H18 1.086
C7: C6 1.496, C8 1.527, H19 1.094, H20 1.089
C8: C7 1.527, H21 1.089, H22 1.089, H23 1.090
C9: C4 1.516, C10 1.506, H24 1.091, H25 1.087
C10: C9 1.506, O11 1.202, O12 1.347
O11: C10 1.202
O12: C10 1.347, H26 0.965

Double bonds: C1=C2, C5=C6, C10=O11

C4 [C@H]: H16, C5, C9 anticlockwise seen from O3
C5=C6 Z: C4 and C7 on the same side

SMILES: C=CO[C@H](/C=C\CC)CC(=O)O

atom x y z
O1 0.003 2.937 0.473
C2 0.298 1.845 0.087
O3 1.499 1.553 -0.456
C4 1.562 0.168 -0.836
C5 0.463 -0.522 -0.026
C6 -0.065 -1.767 -0.692
F7 0.964 -2.632 -0.902
F8 -0.579 -1.463 -1.915
C9 -0.561 0.593 0.136
C10 -1.383 0.549 1.399
F11 -2.109 -0.635 1.416
H12 2.560 -0.190 -0.606
H13 1.381 0.090 -1.907
H14 0.850 -0.812 0.953
H15 -0.836 -2.275 -0.119
H16 -1.224 0.621 -0.732
H17 -0.746 0.558 2.284
H18 -2.078 1.382 1.444

Bonds of each atom but hydrogen, with their lengths:
O1: C2 1.195
C2: O1 1.195, O3 1.350, C9 1.519
O3: C2 1.350, C4 1.438
C4: O3 1.438, C5 1.530, H12 1.085, H13 1.089
C5: C4 1.530, C6 1.507, C9 1.523, H14 1.092
C6: C5 1.507, F7 1.361, F8 1.361, H15 1.087
F7: C6 1.361
F8: C6 1.361
C9: C2 1.519, C5 1.523, C10 1.508, H16 1.093
C10: C9 1.508, F11 1.389, H17 1.090, H18 1.086
F11: C10 1.389

Double bond: O1=C2

C5 [C@H]: H14, C6, C9 anticlockwise seen from C4

SMILES: O=C1OC[C@H](C(F)F)[C@H]1CF